## Electron affinities of radicals (calculated, gas phase, 298.15 K, ±0.4 kcal/mol)

radical,anion,electron affinity (kcal/mol)
CNC(=O)[CH]C=O,CNC(=O)[CH-]C=O,65.0
C[N]C(=O)CC=O,C[N-]C(=O)CC=O,70.7